# Calculated enthalpies of isomers (gas phase, 298.15 K)

## C5H9NOSi (±0.008 eV)

isomer: ΔH relative to the lowest isomer listed (eV)
N#C[C@@H]([SiH3])C[C@H]1CO1: 0.006
N#C[C@@H]([SiH3])C[C@@H]1CO1: 0.000

## C15H21NO2 (±0.012 eV)

c1ccc(OC[C@@H]2NC[C@H]3CCOCC[C@@H]32)cc1: 0.106
c1ccc(OC[C@@H]2NC[C@@H]3CCOCC[C@@H]32)cc1: 0.094
c1ccc(OC[C@@H]2NC[C@@H]3CCOCC[C@H]32)cc1: 0.035
c1ccc(OC[C@@H]2NC[C@H]3CCOCC[C@H]32)cc1: 0.000

## C12H11FN2O2S (±0.012 eV)

N#C[C@@]1([C@@H](C=O)Sc2ccccc2)CO[C@@H](F)N1: 0.053
N#C[C@@]1([C@H](C=O)Sc2ccccc2)CO[C@H](F)N1: 0.014
N#C[C@@]1([C@H](C=O)Sc2ccccc2)CO[C@@H](F)N1: 0.006
N#C[C@@]1([C@@H](C=O)Sc2ccccc2)CO[C@H](F)N1: 0.000

## C8H12N2O (±0.02 eV)

C=C(C)CC(=N)OCCC#N: 1.176
COc1cc(N(C)C)ccn1: 0.852
COc1cnc(C(C)C)nc1: 0.764
NCc1cccc(NCO)c1: 0.481
NCCNc1cccc(O)c1: 0.406
CC(=O)n1ccc(C(C)C)n1: 0.263
C[C@@](N)(O)Cc1ccncc1: 0.086
CC(=O)N1CCC(C#N)CC1: 0.000

## C5H11ClO2S (±0.018 eV)

CSCOCOCCCl: 0.770
CCC[C@@H](Cl)S(C)(=O)=O: 0.112
CS(=O)(=O)CCCCCl: 0.000

## C13H18Cl2N4O2 (±0.013 eV)

C#CCC(C)(C)[C@@H]1C[C@H](Cl)N[C@@H]1N[C@@H](O)c1noc(Cl)n1: 0.257
C#CCC(C)(C)[C@@H]1C[C@H](Cl)N[C@@H]1N[C@H](O)c1noc(Cl)n1: 0.233
C#CCC(C)(C)[C@@H]1C[C@@H](Cl)N[C@@H]1N[C@H](O)c1noc(Cl)n1: 0.135
C#CCC(C)(C)[C@@H]1C[C@H](Cl)N[C@H]1N[C@@H](O)c1noc(Cl)n1: 0.000

## C12H22F2N2O3S2 (±0.013 eV)

CO[C@@]1(/C(=N/O)C(F)F)S[C@H](CCO)N(C(C)(C)C)[C@H]1S: 0.236
CO[C@@]1(/C(=N/O)C(F)F)S[C@@H](CCO)N(C(C)(C)C)[C@H]1S: 0.217
CO[C@@]1(/C(=N/O)C(F)F)S[C@@H](CCO)N(C(C)(C)C)[C@@H]1S: 0.075
CO[C@@]1(/C(=N/O)C(F)F)S[C@H](CCO)N(C(C)(C)C)[C@@H]1S: 0.000

## C7H17N2OPS2 (±0.01 eV)

CS[C@@]1(NN)COCS[C@H]1P(C)C: 0.048
CS[C@@]1(NN)COCS[C@@H]1P(C)C: 0.000